**Computed bond strengths of C=CCOP(=O)(O)O (isolated molecules, 298.15 K, ±1.9 kJ/mol)**

bond	radicals formed	bond dissociation enthalpy (kJ/mol)
C-C	vinyl radical, [CH]=C + [CH2]OP(=O)(O)O	421
C-O	allyl radical, [CH2]C=C + [O]P(=O)(O)O	326
O-P	C=CC[O] + O=[P](O)O	473
O-P	C=CCO[P](=O)O + hydroxyl radical, [OH]	517
C-H	[CH]=CCOP(=O)(O)O + hydrogen atom, [H]	469
C-H	C=[C]COP(=O)(O)O + hydrogen atom, [H]	460
C-H	C=C[CH]OP(=O)(O)O + hydrogen atom, [H]	350
O-H	C=CCOP([O])(=O)O + hydrogen atom, [H]	478